Bond strengths of Fc1cc(Br)n[nH]1, calculated (gas phase, 298.15 K, machine-learned potential, ±0.019 eV)

| bond | radicals formed | bond dissociation enthalpy (eV) |
| --- | --- | --- |
| C-F | fluorine atom ([F]) + Brc1c[c][nH]n1 | 5.538 |
| C-H | Fc1[c]c(Br)n[nH]1 + hydrogen atom ([H]) | 5.348 |
| N-H | FC1=CC(Br)=N[N]1 + hydrogen atom ([H]) | 4.333 |
| C-Br | Fc1c[c]n[nH]1 + bromine atom ([Br]) | 3.642 |